A distorted molecule: calculated positions (Å) and forces (kcal/mol/Å, ±0.2); atoms in the order of the SMILES, hydrogens last

**N#CC[C@H](c1ccccc1)c1cccs1**

Energy above the relaxed shape: 34.1 kcal/mol

26
positions, forces
N -3.426 -1.843 -1.759 0.3 0.3 -0.1
C -2.448 -1.227 -1.763 0.1 0.0 0.3
C -1.227 -0.423 -1.731 -0.8 0.7 -0.1
C -0.882 0.015 -0.292 -2.7 0.3 0.7
C 0.217 1.056 -0.279 -1.1 -0.5 0.3
C 0.144 2.111 0.629 0.3 0.1 0.2
C 1.153 3.064 0.695 -0.7 -0.2 0.3
C 2.254 2.972 -0.149 0.2 -0.2 -0.2
C 2.336 1.925 -1.057 1.0 0.3 -0.6
C 1.323 0.974 -1.124 0.2 -1.3 -0.2
C -0.560 -1.175 0.572 -14.9 20.6 -10.1
C -1.433 -1.907 1.327 -24.3 20.4 -7.8
C -0.821 -3.025 1.958 -163.2 20.1 30.0
C 0.367 -2.974 1.594 254.5 -167.4 51.0
S 1.024 -1.853 0.633 1.8 43.6 -31.1
H -0.417 -1.015 -2.155 0.3 -0.3 -0.3
H -1.371 0.454 -2.362 0.0 -0.3 -0.1
H -1.777 0.474 0.131 -0.3 0.7 -0.6
H -0.709 2.182 1.291 0.1 0.0 -0.1
H 1.078 3.876 1.404 0.1 0.2 0.1
H 3.040 3.711 -0.099 0.1 0.1 0.0
H 3.188 1.846 -1.719 -0.3 0.1 0.4
H 1.411 0.164 -1.837 -0.2 0.7 0.2
H -2.481 -1.660 1.412 -0.7 2.6 -1.7
H -1.341 -3.719 2.599 6.6 -0.8 -1.2
H 1.216 -3.854 2.010 -56.4 60.2 -29.1